**Enthalpies of homolysis (calculated, gas phase, 298.15 K, ±1.8 kJ/mol)**

**COCC(=N)[SiH3]**

{"bond": "C-O", "radicals_formed": "methoxy radical (C[O]) + [CH2]C(=N)[SiH3]", "enthalpy_of_homolysis_kj_per_mol": 317}
{"bond": "C-C", "radicals_formed": "[CH2]OC + N=[C][SiH3]", "enthalpy_of_homolysis_kj_per_mol": 327}
{"bond": "C-Si", "radicals_formed": "COC[C]=N + [SiH3]", "enthalpy_of_homolysis_kj_per_mol": 337}
{"bond": "C-H", "radicals_formed": "CO[CH]C(=N)[SiH3] + hydrogen atom ([H])", "enthalpy_of_homolysis_kj_per_mol": 344}
{"bond": "C-O", "radicals_formed": "methyl radical ([CH3]) + N=C([SiH3])C[O]", "enthalpy_of_homolysis_kj_per_mol": 351}
{"bond": "N-H", "radicals_formed": "COCC(=[N])[SiH3] + hydrogen atom ([H])", "enthalpy_of_homolysis_kj_per_mol": 357}
{"bond": "Si-H", "radicals_formed": "COCC(=N)[SiH2] + hydrogen atom ([H])", "enthalpy_of_homolysis_kj_per_mol": 377}
{"bond": "C-H", "radicals_formed": "[CH2]OCC(=N)[SiH3] + hydrogen atom ([H])", "enthalpy_of_homolysis_kj_per_mol": 405}

**CC(N)(O)CCO**

{"bond": "C-C", "radicals_formed": "methyl radical ([CH3]) + N[C](O)CCO", "enthalpy_of_homolysis_kj_per_mol": 358}
{"bond": "C-N", "radicals_formed": "C[C](O)CCO + amino radical ([NH2])", "enthalpy_of_homolysis_kj_per_mol": 366}
{"bond": "C-C", "radicals_formed": "C[C](N)O + [CH2]CO", "enthalpy_of_homolysis_kj_per_mol": 369}
{"bond": "C-C", "radicals_formed": "[CH2]C(C)(N)O + [CH2]O", "enthalpy_of_homolysis_kj_per_mol": 375}
{"bond": "C-H", "radicals_formed": "CC(N)(O)C[CH]O + hydrogen atom ([H])", "enthalpy_of_homolysis_kj_per_mol": 387}
{"bond": "C-O", "radicals_formed": "C[C](N)CCO + hydroxyl radical ([OH])", "enthalpy_of_homolysis_kj_per_mol": 397}
{"bond": "C-O", "radicals_formed": "[CH2]CC(C)(N)O + hydroxyl radical ([OH])", "enthalpy_of_homolysis_kj_per_mol": 403}
{"bond": "C-H", "radicals_formed": "CC(N)(O)[CH]CO + hydrogen atom ([H])", "enthalpy_of_homolysis_kj_per_mol": 425}
{"bond": "N-H", "radicals_formed": "CC([NH])(O)CCO + hydrogen atom ([H])", "enthalpy_of_homolysis_kj_per_mol": 428}
{"bond": "C-H", "radicals_formed": "[CH2]C(N)(O)CCO + hydrogen atom ([H])", "enthalpy_of_homolysis_kj_per_mol": 432}
{"bond": "O-H", "radicals_formed": "CC(N)([O])CCO + hydrogen atom ([H])", "enthalpy_of_homolysis_kj_per_mol": 442}
{"bond": "O-H", "radicals_formed": "CC(N)(O)CC[O] + hydrogen atom ([H])", "enthalpy_of_homolysis_kj_per_mol": 447}